Conformers, computed (gas phase, atoms numbered as in the SMILES, hydrogens last, machine-learned potential, ±0.1 kcal/mol)

**CC(=O)O[C@@H]1CCN(C(C)=O)C(=O)C1**

| conformer | shape | relative energy (kcal/mol) |
| --- | --- | --- |
| 1 | C1-C2-O4-C5 -180°; C2-O4-C5-C6 -80°; C7-N8-C9-C10 173° | 0.00 |
| 2 | C1-C2-O4-C5 180°; C2-O4-C5-C6 -81°; C7-N8-C9-C10 -173° | 0.40 |
| 3 | C1-C2-O4-C5 -180°; C2-O4-C5-C6 -161°; C7-N8-C9-C10 -173° | 0.64 |
| 4 | C1-C2-O4-C5 180°; C2-O4-C5-C6 -76°; C7-N8-C9-C10 -177° | 0.94 |
| 5 | C1-C2-O4-C5 -179°; C2-O4-C5-C6 -78°; C7-N8-C9-C10 177° | 1.28 |

**CC(=O)O[C@@H]1CCN(Cl)C(=O)C1**

| conformer | shape | relative energy (kcal/mol) |
| --- | --- | --- |
| 1 | C1-C2-O4-C5 180°; C2-O4-C5-C6 -80° | 0.00 |
| 2 | C1-C2-O4-C5 180°; C2-O4-C5-C6 -80° | 0.51 |
| 3 | C1-C2-O4-C5 179°; C2-O4-C5-C6 62° | 3.33 |
| 4 | C1-C2-O4-C5 -179°; C2-O4-C5-C6 -77° | 3.64 |
| 5 | C1-C2-O4-C5 -179°; C2-O4-C5-C6 -74° | 3.98 |

**CC(=O)O[C@@H]1CCN(OC(C)=O)C(=O)C1**

| conformer | shape | relative energy (kcal/mol) |
| --- | --- | --- |
| 1 | C1-C2-O4-C5 179°; C2-O4-C5-C6 -77°; C7-N8-O9-C10 -83°; N8-O9-C10-C11 -170° | 0.00 |
| 2 | C1-C2-O4-C5 -179°; C2-O4-C5-C6 -80°; C7-N8-O9-C10 84°; N8-O9-C10-C11 171° | 0.26 |
| 3 | C1-C2-O4-C5 -178°; C2-O4-C5-C6 -160°; C7-N8-O9-C10 128°; N8-O9-C10-C11 171° | 1.14 |
| 4 | C1-C2-O4-C5 -180°; C2-O4-C5-C6 -80°; C7-N8-O9-C10 -121°; N8-O9-C10-C11 -172° | 1.64 |

**CC(=O)O[C@@H]1CCN([N+](=O)[O-])C(=O)C1**

| conformer | shape | relative energy (kcal/mol) |
| --- | --- | --- |
| 1 | C1-C2-O4-C5 -177°; C2-O4-C5-C6 -161°; C7-N8-N9-O10 164° | 0.00 |
| 2 | C1-C2-O4-C5 -180°; C2-O4-C5-C6 -80°; C7-N8-N9-O10 14° | 0.74 |
| 3 | C1-C2-O4-C5 179°; C2-O4-C5-C6 62°; C7-N8-N9-O10 14° | 3.37 |

**CC(=O)O[C@@H]1CCN(c2ccccc2)C(=O)C1**

| conformer | shape | relative energy (kcal/mol) |
| --- | --- | --- |
| 1 | C1-C2-O4-C5 179°; C2-O4-C5-C6 -80°; C7-N8-C9-C10 -33° | 0.00 |
| 2 | C1-C2-O4-C5 -177°; C2-O4-C5-C6 -161°; C7-N8-C9-C10 146° | 0.10 |
| 3 | C1-C2-O4-C5 180°; C2-O4-C5-C6 -80°; C7-N8-C9-C10 34° | 0.14 |
| 4 | C1-C2-O4-C5 -178°; C2-O4-C5-C6 -159°; C7-N8-C9-C10 -143° | 0.66 |

**CC(=O)O[C@@H]1CCNC(=O)C1**

| conformer | shape | relative energy (kcal/mol) |
| --- | --- | --- |
| 1 | C1-C2-O4-C5 -179°; C2-O4-C5-C6 -81° | 0.00 |
| 2 | C1-C2-O4-C5 180°; C2-O4-C5-C6 -81° | 0.17 |
| 3 | C1-C2-O4-C5 -179°; C2-O4-C5-C6 -159° | 0.72 |
| 4 | C1-C2-O4-C5 179°; C2-O4-C5-C6 62° | 3.08 |
| 5 | C1-C2-O4-C5 -180°; C2-O4-C5-C6 -74° | 3.13 |